Conformers, calculated (isolated molecules, atoms numbered as in the SMILES, hydrogens last, ±0.1 kcal/mol)

CC(C)(C)c1cccn1/C=C/[C@]12COO[C@@H]1N[C@H](CO)O2

conformer	shape	relative energy (kcal/mol)
1	C1-C2-C5-C6 -120°; C8-N9-C10-C11 18°; C10-C11-C12-C13 -133°; N17-C18-C19-O20 -173°; C18-C19-O20-H43 46°; hydrogen bond O20-H···O21 2.24 Å	0.00
2	C1-C2-C5-C6 -3°; C8-N9-C10-C11 21°; C10-C11-C12-C13 -135°; N17-C18-C19-O20 -48°; C18-C19-O20-H43 168°	0.72
3	C1-C2-C5-C6 4°; C8-N9-C10-C11 -29°; C10-C11-C12-C13 67°; N17-C18-C19-O20 -57°; C18-C19-O20-H43 -64°	1.06
4	C1-C2-C5-C6 -2°; C8-N9-C10-C11 17°; C10-C11-C12-C13 -133°; N17-C18-C19-O20 72°; C18-C19-O20-H43 -54°	1.09
5	C1-C2-C5-C6 -120°; C8-N9-C10-C11 14°; C10-C11-C12-C13 -117°; N17-C18-C19-O20 61°; C18-C19-O20-H43 -77°	3.17

CC(C)(C)c1cccn1/C=C\[C@]12COO[C@H]1N[C@H](CO)O2

conformer	shape	relative energy (kcal/mol)
1	C1-C2-C5-C6 -2°; C8-N9-C10-C11 -84°; C10-C11-C12-C13 -130°; N17-C18-C19-O20 -48°; C18-C19-O20-H43 -73°; hydrogen bond N17-H···O20 2.27 Å	0.00
2	C1-C2-C5-C6 6°; C8-N9-C10-C11 -51°; C10-C11-C12-C13 -34°; N17-C18-C19-O20 -56°; C18-C19-O20-H43 -59°	0.30
3	C1-C2-C5-C6 123°; C8-N9-C10-C11 -52°; C10-C11-C12-C13 -35°; N17-C18-C19-O20 -178°; C18-C19-O20-H43 59°	2.23
4	C1-C2-C5-C6 -118°; C8-N9-C10-C11 0°; C10-C11-C12-C13 65°; N17-C18-C19-O20 -55°; C18-C19-O20-H43 -58°	3.80
5	C1-C2-C5-C6 -4°; C8-N9-C10-C11 52°; C10-C11-C12-C13 143°; N17-C18-C19-O20 58°; C18-C19-O20-H43 -70°	4.30